Reaction energies, calculated (gas phase, 298.15 K, ±4 kJ/mol):

| reaction | heat of reaction (kJ/mol) | Gibbs energy of reaction (kJ/mol) |
| --- | --- | --- |
| Oc1cccc(F)c1OC1CCC2CCC2(Cl)OC1 + hydrogen chloride, Cl = Oc1cccc(F)c1OC1CCC2CCC2OC1 + chlorine, ClCl | 147.9 | 144.7 |
| Oc1cc(Cl)cc(F)c1OC1CCC2CCC2OC1 + hydrogen chloride, Cl = Oc1cccc(F)c1OC1CCC2CCC2OC1 + chlorine, ClCl | 98.0 | 96.1 |
| O=C(c1ccccc1O)C1CCC(C(F)F)C1 + hydrogen, [H][H] = Oc1ccccc1C(O)C1CCC(C(F)F)C1 | -40.2 | -4.8 |
| CC1CCC(C(O)c2ccccc2O)C1 + FCF = Oc1ccccc1C(O)C1CCC(C(F)F)C1 + methane, C | -40.6 | -30.5 |